One bond to hydrogen stretched or pressed: computed positions (Å) and forces (eV/Å, ±0.009); atoms in the order of the SMILES, hydrogens last

molecule                    bond    relaxed length (Å)  length (Å)  force on H, away from its neighbour (eV/Å)  energy above the relaxed shape (eV)
COCCBN                      C4–H13  1.09                1.43        -4.29                                       0.96
C=CO[C@@H](/C=C\CCl)C(=O)O  C7–H19  1.09                1.20        -2.67                                       0.16

COCCBN

atom  x (Å)  y (Å)  z (Å)  Fx (eV/Å)  Fy (eV/Å)  Fz (eV/Å)
C1    -1.29  -0.34  1.94   0.01       -0.01      0.02
O2    -0.92  -0.10  0.61   0.05       0.00       0.02
C3    0.19   -0.92  0.23   -0.39      -0.12      -0.20
C4    0.51   -0.69  -1.23  -2.63      -0.97      -1.81
B5    0.90   0.79   -1.66  -0.27      -0.05      -0.23
N6    0.56   1.88   -0.87  -0.01      0.01       0.08
H7    -2.15  0.29   2.16   0.01       0.00       0.00
H8    -1.57  -1.39  2.10   0.00       0.00       0.00
H9    -0.47  -0.09  2.63   -0.01      0.00       0.00
H10   -0.07  -1.97  0.42   0.03       0.02       0.01
H11   1.05   -0.67  0.86   0.07       0.04       -0.07
H12   1.33   -1.37  -1.51  -0.24      -0.11      -0.16
H13   -0.60  -1.10  -2.03  3.36       1.25       2.35
H14   1.49   0.99   -2.67  0.03       -0.03      0.02
H15   -0.01  1.76   -0.04  -0.01      0.01       -0.04
H16   0.78   2.82   -1.11  0.01       -0.04      0.00

C=CO[C@@H](/C=C\CCl)C(=O)O

atom  x (Å)  y (Å)  z (Å)  Fx (eV/Å)  Fy (eV/Å)  Fz (eV/Å)
C1    0.18   0.31   -2.50  -0.06      0.01       0.02
C2    1.39   0.13   -1.99  0.05       -0.01      0.04
O3    1.73   0.02   -0.67  0.00       0.00       -0.03
C4    0.68   0.18   0.28   0.01       -0.01      0.02
C5    -0.18  -1.05  0.35   0.02       0.01       -0.01
C6    -1.45  -1.07  0.74   -0.11      -0.02      0.08
C7    -2.23  0.12   1.16   -1.48      -0.52      1.88
Cl8   -3.33  0.63   -0.17  0.02       -0.02      0.05
C9    1.33   0.48   1.64   -0.03      0.01       0.05
O10   0.66   0.71   2.60   0.04       -0.01      -0.06
O11   2.66   0.48   1.66   -0.02      0.01       0.03
H12   -0.73  0.36   -1.91  0.02       0.00       -0.02
H13   0.09   0.39   -3.57  -0.01      0.00       -0.02
H14   2.28   0.06   -2.60  0.00       0.00       0.00
H15   0.09   1.06   0.02   -0.01      0.01       0.00
H16   0.32   -1.96  0.05   -0.01      0.02       0.00
H17   -1.98  -2.02  0.73   0.01       0.00       -0.01
H18   -1.61  0.97   1.41   -0.07      -0.01      0.08
H19   -2.93  -0.12  2.10   1.60       0.54       -2.07
H20   2.97   0.30   0.76   0.01       -0.01      -0.03